Computed positions (bohr), relaxed positions (bohr), forces (hartree/bohr, ±0.00018) and work on the way back, half of force times distance (hartree), distorted molecules. Atoms in the order of the SMILES, hydrogens last

C#CC[C@@H](O)CC(=O)CC

Positions:
C1 -1.675 3.698 -6.350
C2 -2.316 3.933 -4.212
C3 -3.022 4.029 -1.462
C4 -1.157 2.855 0.281
O5 -2.016 3.270 2.817
C6 -0.871 0.061 -0.243
C7 1.121 -1.248 1.457
O8 2.059 -0.142 3.300
C9 1.842 -3.923 0.785
C10 3.555 -5.095 2.768
H11 -1.141 3.545 -8.280
H12 -4.883 3.145 -1.201
H13 -3.279 5.961 -0.957
H14 0.746 3.835 -0.088
H15 -0.689 2.548 3.818
H16 -2.649 -0.908 0.154
H17 -0.241 -0.332 -2.143
H18 2.758 -3.763 -1.044
H19 0.093 -4.964 0.600
H20 2.604 -5.133 4.627
H21 3.969 -7.035 2.225
H22 5.318 -4.051 3.044

Relaxed positions:
C1 -1.672 3.692 -6.321
C2 -2.331 3.861 -4.147
C3 -3.058 4.028 -1.492
C4 -1.119 2.825 0.266
O5 -1.996 3.284 2.747
C6 -0.826 0.012 -0.230
C7 1.098 -1.228 1.476
O8 1.997 -0.124 3.282
C9 1.833 -3.907 0.843
C10 3.545 -5.115 2.800
H11 -1.123 3.568 -8.245
H12 -4.881 3.109 -1.196
H13 -3.279 6.001 -0.946
H14 0.709 3.750 -0.028
H15 -0.720 2.605 3.852
H16 -2.641 -0.935 0.077
H17 -0.302 -0.331 -2.198
H18 2.739 -3.861 -1.015
H19 0.094 -4.990 0.576
H20 2.628 -5.170 4.638
H21 4.024 -7.037 2.250
H22 5.282 -4.040 3.010

Forces:
C1 0.0101 -0.0023 -0.0365
C2 -0.0123 -0.0028 0.0603
C3 -0.0188 -0.0012 -0.0321
C4 0.0335 0.0063 0.0046
O5 0.0034 0.0008 -0.0200
C6 0.0201 -0.0141 0.0229
C7 0.0008 0.0279 0.0237
O8 -0.0143 -0.0159 -0.0278
C9 0.0064 0.0162 0.0135
C10 -0.0033 -0.0036 0.0087
H11 -0.0003 0.0004 0.0011
H12 0.0044 -0.0005 -0.0019
H13 -0.0006 0.0166 0.0055
H14 -0.0230 -0.0136 0.0100
H15 0.0034 -0.0018 0.0068
H16 -0.0023 -0.0003 -0.0049
H17 -0.0053 0.0014 -0.0106
H18 0.0000 -0.0062 -0.0054
H19 -0.0036 -0.0055 -0.0056
H20 0.0036 0.0001 -0.0096
H21 0.0029 0.0000 0.0016
H22 -0.0046 -0.0018 -0.0043

Work:
C1 -0.0005
C2 0.0022
C3 0.0008
C4 0.0005
O5 0.0007
C6 0.0009
C7 0.0005
O8 0.0006
C9 0.0005
C10 0.0002
H11 0.0000
H12 0.0000
H13 0.0004
H14 0.0013
H15 0.0000
H16 0.0002
H17 0.0005
H18 0.0002
H19 0.0001
H20 0.0000
H21 0.0001
H22 0.0001

Sum of the work: 0.0093 hartree. Energy above the relaxed shape: 0.0095 hartree

C[Si](C)(C)/C=N\OC(=O)CC(N)=O

Positions:
C1 -0.778 -0.263 5.408
Si2 -3.095 1.037 2.879
C3 -6.253 0.472 4.352
C4 -2.408 4.433 2.127
C5 -3.159 -1.260 0.137
N6 -1.110 -1.722 -1.574
O7 1.076 -0.074 -0.647
C8 3.094 -0.177 -2.188
O9 5.029 0.937 -1.857
C10 2.715 -2.120 -4.559
C11 5.135 -2.260 -6.161
N12 6.847 -0.958 -5.742
O13 4.894 -3.642 -8.168
H14 1.260 0.104 4.606
H15 -0.900 -2.231 5.667
H16 -0.748 0.855 6.958
H17 -6.339 1.929 6.308
H18 -6.462 -0.985 4.833
H19 -7.775 1.185 3.038
H20 -3.937 4.742 0.342
H21 -2.528 5.475 3.831
H22 -0.560 4.311 0.920
H23 -4.563 -2.137 -0.584
H24 1.246 -1.488 -5.656
H25 2.267 -3.863 -3.822
H26 7.172 0.161 -4.079
H27 8.685 -1.263 -6.809

Relaxed positions:
C1 -0.559 -0.235 5.267
Si2 -2.983 0.905 2.991
C3 -6.222 0.541 4.331
C4 -2.406 4.232 2.011
C5 -2.953 -1.203 0.078
N6 -1.143 -1.585 -1.473
O7 0.998 -0.126 -0.676
C8 3.068 -0.332 -2.184
O9 4.886 0.880 -1.554
C10 2.858 -2.036 -4.449
C11 5.107 -2.323 -6.225
N12 7.235 -1.031 -5.703
O13 4.876 -3.714 -8.045
H14 1.337 -0.007 4.500
H15 -0.839 -2.224 5.730
H16 -0.682 0.844 7.021
H17 -6.446 1.712 6.011
H18 -6.598 -1.411 4.874
H19 -7.664 1.114 2.975
H20 -3.791 4.856 0.617
H21 -2.553 5.481 3.645
H22 -0.527 4.445 1.201
H23 -4.611 -2.287 -0.476
H24 1.257 -1.428 -5.591
H25 2.338 -3.921 -3.813
H26 7.326 0.090 -4.172
H27 8.699 -1.235 -6.890

Forces:
C1 0.0440 0.0132 -0.0989
Si2 0.0106 -0.0181 0.0393
C3 0.0403 0.4415 -0.0901
C4 -0.0109 -0.0483 -0.1051
C5 0.1930 0.0552 -0.0346
N6 -0.0596 0.0395 0.0817
O7 -0.0160 -0.0043 0.0026
C8 -0.0235 -0.0576 -0.0533
O9 -0.0090 0.0219 0.0337
C10 0.0697 0.0556 0.0428
C11 -0.2417 -0.1818 -0.1138
N12 0.3169 0.1686 0.0539
O13 0.0099 0.0218 0.0484
H14 -0.0350 -0.0102 0.0098
H15 -0.0058 -0.0222 0.0111
H16 -0.0098 0.0281 0.0572
H17 0.0010 -0.0426 -0.0574
H18 -0.0585 -0.3815 0.1250
H19 0.0115 -0.0102 0.0176
H20 0.0338 0.0076 0.0572
H21 0.0004 0.0216 0.0048
H22 -0.0267 0.0136 0.0350
H23 -0.1029 -0.0655 -0.0421
H24 -0.0332 0.0138 -0.0275
H25 -0.0086 -0.0398 0.0136
H26 -0.0211 -0.0280 -0.0365
H27 -0.0687 0.0080 0.0259

Work:
C1 0.0120
Si2 0.0040
C3 0.0168
C4 0.0109
C5 0.0225
N6 0.0078
O7 0.0007
C8 0.0047
O9 0.0051
C10 0.0097
C11 0.0128
N12 0.0564
O13 0.0021
H14 -0.0013
H15 0.0001
H16 0.0013
H17 0.0131
H18 0.0878
H19 0.0004
H20 0.0108
H21 -0.0004
H22 0.0054
H23 0.0051
H24 -0.0007
H25 0.0009
H26 0.0011
H27 -0.0014

Sum of the work: 0.2876 hartree. Energy above the relaxed shape: 0.2634 hartree

COc1ccc([C@H]2C=C[C@H](O)C=C2)cc1

Positions:
C1 8.637 -2.253 -3.758
O2 7.010 -0.286 -3.833
C3 4.873 -0.590 -2.407
C4 4.212 -2.754 -1.090
C5 1.984 -2.914 0.091
C6 0.375 -0.782 0.216
C7 -2.158 -0.910 1.575
C8 -2.333 1.049 3.730
C9 -4.108 2.787 3.932
C10 -5.984 3.219 2.039
O11 -8.495 3.258 3.273
C12 -6.167 1.229 -0.006
C13 -4.474 -0.658 -0.204
C14 0.766 1.447 -1.152
C15 3.110 1.470 -2.368
H16 9.339 -2.821 -2.008
H17 7.819 -3.968 -4.661
H18 10.145 -1.692 -5.044
H19 5.358 -4.293 -1.165
H20 1.480 -4.577 1.170
H21 -2.336 -2.749 2.472
H22 -0.810 0.730 5.152
H23 -4.025 4.165 5.309
H24 -5.962 5.146 1.145
H25 -8.740 1.597 4.094
H26 -7.731 1.373 -1.156
H27 -4.555 -2.146 -1.670
H28 -0.431 3.048 -1.116
H29 3.653 3.193 -3.477

Relaxed positions:
C1 8.671 -2.317 -3.795
O2 6.981 -0.248 -3.739
C3 4.803 -0.569 -2.411
C4 4.154 -2.760 -1.119
C5 1.860 -2.863 0.182
C6 0.209 -0.829 0.214
C7 -2.278 -0.943 1.639
C8 -2.330 0.974 3.729
C9 -4.025 2.831 3.895
C10 -6.148 3.184 2.059
O11 -8.524 3.254 3.354
C12 -6.175 1.206 0.037
C13 -4.474 -0.646 -0.129
C14 0.896 1.360 -1.101
C15 3.156 1.497 -2.398
H16 9.322 -2.801 -1.898
H17 7.795 -3.971 -4.662
H18 10.267 -1.714 -4.931
H19 5.389 -4.382 -1.099
H20 1.367 -4.575 1.186
H21 -2.383 -2.827 2.489
H22 -0.847 0.820 5.134
H23 -3.951 4.165 5.444
H24 -6.016 5.055 1.196
H25 -8.719 1.648 4.179
H26 -7.713 1.323 -1.307
H27 -4.615 -2.025 -1.636
H28 -0.369 2.968 -1.099
H29 3.695 3.181 -3.420

Forces:
C1 0.0173 -0.0356 -0.0622
O2 -0.0384 0.0292 0.0209
C3 -0.0327 0.0327 -0.0005
C4 0.0202 0.0289 -0.0300
C5 -0.0514 0.0292 0.0340
C6 -0.0387 -0.0080 0.0003
C7 -0.0254 0.0134 0.0078
C8 0.0312 -0.0393 -0.0033
C9 0.0281 -0.0053 -0.0116
C10 -0.0620 0.0022 -0.0327
O11 0.0052 -0.0152 0.0068
C12 0.0490 -0.0079 0.0286
C13 0.0173 -0.0032 0.0020
C14 0.0600 -0.0415 0.0031
C15 0.0224 0.0240 -0.0288
H16 0.0112 -0.0006 0.0357
H17 0.0005 0.0064 0.0058
H18 0.0062 -0.0028 0.0069
H19 0.0329 -0.0428 0.0003
H20 -0.0010 -0.0002 -0.0024
H21 0.0016 -0.0058 0.0018
H22 -0.0159 0.0107 -0.0089
H23 0.0006 0.0223 0.0343
H24 0.0062 -0.0161 0.0106
H25 0.0063 0.0213 -0.0121
H26 -0.0308 0.0019 -0.0259
H27 -0.0051 0.0121 0.0084
H28 -0.0116 0.0091 0.0000
H29 -0.0032 -0.0191 0.0110

Work:
C1 0.0026
O2 0.0021
C3 0.0015
C4 -0.0002
C5 0.0055
C6 0.0034
C7 0.0016
C8 0.0015
C9 0.0013
C10 0.0047
O11 0.0002
C12 0.0005
C13 0.0001
C14 0.0058
C15 0.0013
H16 0.0019
H17 0.0000
H18 0.0008
H19 0.0024
H20 0.0000
H21 0.0002
H22 0.0009
H23 0.0023
H24 0.0008
H25 0.0001
H26 0.0016
H27 0.0010
H28 -0.0007
H29 0.0004

Sum of the work: 0.0434 hartree. Energy above the relaxed shape: 0.0432 hartree

C=C[C@@H](Br)N/C=C\c1ccc(OC)cc1

Positions:
C1 3.705 2.028 6.647
C2 2.745 -0.127 7.607
C3 2.152 -2.319 6.055
Br4 -1.475 -3.333 7.056
N5 2.337 -1.968 3.473
C6 2.254 -4.075 1.799
C7 1.296 -4.129 -0.552
C8 -0.161 -2.088 -1.685
C9 0.375 -1.284 -4.112
C10 -0.904 0.743 -5.287
C11 -2.803 2.060 -3.942
O12 -4.188 3.986 -4.860
C13 -3.566 4.759 -7.363
C14 -3.392 1.358 -1.493
C15 -2.018 -0.689 -0.354
H16 4.046 3.665 7.903
H17 4.151 2.259 4.644
H18 2.284 -0.313 9.502
H19 3.135 -4.010 6.645
H20 1.337 -0.380 2.727
H21 3.225 -5.770 2.620
H22 1.544 -5.788 -1.702
H23 1.833 -2.229 -5.220
H24 -0.446 1.276 -7.204
H25 -3.941 3.268 -8.684
H26 -4.858 6.252 -7.777
H27 -1.613 5.400 -7.522
H28 -4.950 2.300 -0.496
H29 -2.460 -1.272 1.555

Relaxed positions:
C1 3.697 2.075 6.643
C2 2.719 -0.050 7.573
C3 2.128 -2.319 6.021
Br4 -1.497 -3.345 7.078
N5 2.334 -1.978 3.427
C6 2.288 -4.061 1.819
C7 1.299 -4.079 -0.514
C8 -0.109 -1.979 -1.674
C9 0.384 -1.245 -4.151
C10 -0.916 0.739 -5.296
C11 -2.767 2.025 -3.939
O12 -4.145 3.989 -4.859
C13 -3.609 4.776 -7.355
C14 -3.320 1.291 -1.466
C15 -2.017 -0.686 -0.359
H16 4.081 3.657 7.873
H17 4.162 2.278 4.665
H18 2.302 -0.227 9.564
H19 3.143 -3.995 6.625
H20 1.438 -0.433 2.758
H21 3.248 -5.708 2.555
H22 1.615 -5.753 -1.643
H23 1.823 -2.233 -5.219
H24 -0.469 1.250 -7.217
H25 -3.967 3.261 -8.709
H26 -4.873 6.344 -7.735
H27 -1.654 5.407 -7.533
H28 -4.800 2.277 -0.460
H29 -2.523 -1.283 1.531

Forces:
C1 -0.0023 0.0036 0.0127
C2 0.0138 0.0310 -0.0333
C3 -0.0064 -0.0147 -0.0100
Br4 -0.0036 -0.0011 0.0024
N5 -0.0197 0.0186 -0.0424
C6 0.0144 -0.0122 0.0225
C7 -0.0032 0.0009 0.0135
C8 -0.0092 0.0272 0.0068
C9 -0.0035 0.0121 -0.0269
C10 -0.0050 -0.0024 0.0151
C11 0.0112 -0.0124 -0.0039
O12 0.0042 0.0074 -0.0142
C13 -0.0023 0.0004 0.0108
C14 0.0153 -0.0327 0.0264
C15 -0.0132 0.0138 -0.0150
H16 -0.0018 -0.0133 -0.0101
H17 -0.0014 -0.0024 0.0085
H18 -0.0049 -0.0005 0.0337
H19 0.0021 -0.0031 -0.0004
H20 0.0207 -0.0307 0.0191
H21 -0.0097 0.0178 -0.0111
H22 0.0038 -0.0044 0.0018
H23 -0.0033 0.0007 0.0040
H24 0.0015 -0.0019 0.0019
H25 0.0015 -0.0108 -0.0073
H26 -0.0047 0.0126 -0.0023
H27 -0.0014 -0.0003 0.0015
H28 0.0113 -0.0044 -0.0044
H29 -0.0042 0.0011 0.0005

Work:
C1 0.0001
C2 0.0016
C3 0.0002
Br4 0.0001
N5 0.0009
C6 0.0004
C7 0.0003
C8 0.0013
C9 0.0007
C10 0.0000
C11 0.0004
O12 0.0001
C13 0.0001
C14 0.0020
C15 0.0001
H16 0.0002
H17 0.0001
H18 0.0010
H19 0.0000
H20 0.0022
H21 0.0008
H22 0.0001
H23 0.0000
H24 0.0000
H25 0.0001
H26 0.0006
H27 0.0000
H28 0.0008
H29 0.0001

Sum of the work: 0.0141 hartree. Energy above the relaxed shape: 0.0143 hartree